Computed bond lengths and angles (isolated molecules, atoms numbered as in the SMILES, hydrogens last):

NC/C(=N\[C@@H]1CC[C@H]1Cl)c1ncncc1NO

bond     length (Å)
N1-C2    1.458
C2-C3    1.517
C3=N4    1.285
N4-C5    1.436
C5-C6    1.544
C6-C7    1.547
C7-C8    1.531
C8-Cl9   1.776
C3-C10   1.488
C10:N11  1.341
N11:C12  1.325
C12:N13  1.334
N13:C14  1.327
C14:C15  1.400
C15-N16  1.389
N16-O17  1.418
C8-C5    1.537
C15:C10  1.408

angle       value (degrees)
N1-C2-C3    113.7
C2-C3-N4    127.0
C2-C3-C10   115.8
N4-C3-C10   117.2
C3-N4-C5    121.9
N4-C5-C6    117.1
N4-C5-C8    116.0
C6-C5-C8    86.6
C5-C6-C7    88.3
C6-C7-C8    86.7
C7-C8-Cl9   119.0
C7-C8-C5    89.1
Cl9-C8-C5   117.8
C3-C10-N11  115.3

N#Cc1ccc(CSSCC(=O)O)cc1

bond     length (Å)
N1#C2    1.158
C2-C3    1.434
C3:C4    1.398
C4:C5    1.384
C5:C6    1.396
C6-C7    1.495
C7-S8    1.831
S8-S9    2.028
S9-C10   1.802
C10-C11  1.509
C11=O12  1.202
C11-O13  1.345
C6:C14   1.394
C14:C15  1.389
C15:C3   1.394

angle        value (degrees)
N1-C2-C3     179.9
C2-C3-C4     119.9
C2-C3-C15    119.9
C4-C3-C15    120.2
C3-C4-C5     119.5
C4-C5-C6     120.7
C5-C6-C7     120.6
C5-C6-C14    119.3
C7-C6-C14    120.1
C6-C7-S8     112.7
C7-S8-S9     104.4
S8-S9-C10    103.2
S9-C10-C11   115.6
C10-C11-O12  127.1

O=C[C@@H](/C=C/F)CC(=O)O

bond    length (Å)
O1=C2   1.205
C2-C3   1.519
C3-C4   1.501
C4=C5   1.325
C5-F6   1.338
C3-C7   1.519
C7-C8   1.504
C8=O9   1.203
C8-O10  1.344

angle      value (degrees)
O1-C2-C3   123.8
C2-C3-C4   108.0
C2-C3-C7   110.8
C4-C3-C7   112.2
C3-C4-C5   122.0
C4-C5-F6   121.7
C3-C7-C8   111.4
C7-C8-O9   125.2
C7-C8-O10  111.7
O9-C8-O10  123.0

N=C(Cc1ccc(F)cc1)OCCCO

bond     length (Å)
N1=C2    1.265
C2-C3    1.512
C3-C4    1.501
C4:C5    1.394
C5:C6    1.390
C6:C7    1.383
C7-F8    1.342
C7:C9    1.383
C9:C10   1.390
C2-O11   1.351
O11-C12  1.440
C12-C13  1.512
C13-C14  1.521
C14-O15  1.417
C10:C4   1.394

angle      value (degrees)
N1-C2-C3   129.1
N1-C2-O11  121.2
C3-C2-O11  109.7
C2-C3-C4   113.5
C3-C4-C5   120.7
C3-C4-C10  120.6
C5-C4-C10  118.7
C4-C5-C6   121.1
C5-C6-C7   118.4
C6-C7-F8   118.9
C6-C7-C9   122.3
F8-C7-C9   118.8
C7-C9-C10  118.4
C9-C10-C4  121.1

C=C[C@@H](Br)OC(=O)Cc1cccs1

bond     length (Å)
C1=C2    1.331
C2-C3    1.484
C3-Br4   1.971
C3-O5    1.399
O5-C6    1.361
C6=O7    1.198
C6-C8    1.509
C8-C9    1.500
C9:C10   1.368
C10:C11  1.422
C11:C12  1.365
C12:S13  1.711
S13:C9   1.718

angle        value (degrees)
C1-C2-C3     124.1
C2-C3-Br4    108.9
C2-C3-O5     110.7
Br4-C3-O5    109.2
C3-O5-C6     116.1
O5-C6-O7     123.9
O5-C6-C8     110.2
O7-C6-C8     125.9
C6-C8-C9     111.5
C8-C9-C10    127.2
C8-C9-S13    121.9
C10-C9-S13   110.9
C9-C10-C11   112.9
C10-C11-C12  112.4

NCNC(=O)COc1ccccc1

bond     length (Å)
N1-C2    1.441
C2-N3    1.460
N3-C4    1.347
C4=O5    1.221
C4-C6    1.522
C6-O7    1.415
O7-C8    1.371
C8:C9    1.391
C9:C10   1.395
C10:C11  1.387
C11:C12  1.394
C12:C13  1.386
C13:C8   1.394

angle        value (degrees)
N1-C2-N3     115.8
C2-N3-C4     120.4
N3-C4-O5     123.8
N3-C4-C6     115.6
O5-C4-C6     120.7
C4-C6-O7     113.8
C6-O7-C8     116.9
O7-C8-C9     124.3
O7-C8-C13    115.4
C9-C8-C13    120.4
C8-C9-C10    119.1
C9-C10-C11   121.0
C10-C11-C12  119.3
C11-C12-C13  120.5